## Conformers (computed, gas phase, atoms numbered as in the SMILES, hydrogens last, ±0.1 kcal/mol)

### C=Cc1cccc(C(=O)OCS(C)(=O)=O)c1

| conformer | shape | energy above the lowest (kcal/mol) |
| --- | --- | --- |
| 1 | C1-C2-C3-C4 176°; C6-C7-C8-O9 -5°; C7-C8-O10-C11 -180°; C8-O10-C11-S12 -97°; O10-C11-S12-C13 68° | 0.00 |
| 2 | C1-C2-C3-C4 174°; C6-C7-C8-O9 178°; C7-C8-O10-C11 180°; C8-O10-C11-S12 -97°; O10-C11-S12-C13 67° | 0.05 |
| 3 | C1-C2-C3-C4 -11°; C6-C7-C8-O9 175°; C7-C8-O10-C11 -179°; C8-O10-C11-S12 -97°; O10-C11-S12-C13 69° | 0.06 |
| 4 | C1-C2-C3-C4 -11°; C6-C7-C8-O9 -4°; C7-C8-O10-C11 179°; C8-O10-C11-S12 -98°; O10-C11-S12-C13 68° | 0.07 |

### C=Cc1cccc(C(=O)OCS)c1

| conformer | shape | energy above the lowest (kcal/mol) |
| --- | --- | --- |
| 1 | C1-C2-C3-C4 172°; C6-C7-C8-O9 -178°; C7-C8-O10-C11 -180°; C8-O10-C11-S12 78°; O10-C11-S12-H22 -78° | 0.00 |
| 2 | C1-C2-C3-C4 4°; C6-C7-C8-O9 179°; C7-C8-O10-C11 179°; C8-O10-C11-S12 -78°; O10-C11-S12-H22 78° | 0.01 |
| 3 | C1-C2-C3-C4 174°; C6-C7-C8-O9 -4°; C7-C8-O10-C11 179°; C8-O10-C11-S12 -78°; O10-C11-S12-H22 79° | 0.05 |
| 4 | C1-C2-C3-C4 -4°; C6-C7-C8-O9 1°; C7-C8-O10-C11 -179°; C8-O10-C11-S12 78°; O10-C11-S12-H22 -79° | 0.07 |
| 5 | C1-C2-C3-C4 177°; C6-C7-C8-O9 -1°; C7-C8-O10-C11 180°; C8-O10-C11-S12 -173°; O10-C11-S12-H22 -75° | 2.12 |

### CC(=O)COC(=O)c1cccc(C(C)=O)c1

| conformer | shape | energy above the lowest (kcal/mol) |
| --- | --- | --- |
| 1 | C1-C2-C4-O5 -173°; C2-C4-O5-C6 72°; C4-O5-C6-O7 6°; O5-C6-C8-C9 2°; C11-C12-C13-C14 179° | 0.00 |
| 2 | C1-C2-C4-O5 -173°; C2-C4-O5-C6 74°; C4-O5-C6-O7 7°; O5-C6-C8-C9 -172°; C11-C12-C13-C14 -177° | 0.13 |
| 3 | C1-C2-C4-O5 -172°; C2-C4-O5-C6 71°; C4-O5-C6-O7 6°; O5-C6-C8-C9 178°; C11-C12-C13-C14 -2° | 0.61 |
| 4 | C1-C2-C4-O5 5°; C2-C4-O5-C6 80°; C4-O5-C6-O7 -2°; O5-C6-C8-C9 179°; C11-C12-C13-C14 1° | 0.66 |
| 5 | C1-C2-C4-O5 171°; C2-C4-O5-C6 -72°; C4-O5-C6-O7 -7°; O5-C6-C8-C9 -10°; C11-C12-C13-C14 -3° | 1.06 |